## Bond lengths and angles (calculated, isolated molecules, atoms numbered as in the SMILES, hydrogens last)

### COCNC(=O)c1cccc([N+](=O)[O-])c1

bond,length (Å)
C1-O2,1.417
O2-C3,1.399
C3-N4,1.443
N4-C5,1.360
C5=O6,1.218
C5-C7,1.501
C7:C8,1.395
C8:C9,1.388
C9:C10,1.390
C10:C11,1.385
C11-N12,1.470
N12=O13,1.222
N12-O14,1.221
C11:C15,1.386
C15:C7,1.391
C1-H16,1.092
C1-H17,1.092
C1-H18,1.085
C3-H19,1.086
C3-H20,1.090
N4-H21,1.003
C8-H22,1.080
C9-H23,1.080
C10-H24,1.078
C15-H25,1.079

angle,value (degrees)
C1-O2-C3,112.6
O2-C3-N4,113.0
C3-N4-C5,122.6
N4-C5-O6,123.1
N4-C5-C7,116.0
O6-C5-C7,120.8
C5-C7-C8,117.4
C5-C7-C15,123.0
C8-C7-C15,119.7
C7-C8-C9,120.6
C8-C9-C10,120.3
C9-C10-C11,118.2
C10-C11-N12,119.0
C10-C11-C15,122.7

### C1CC[C@@]23CSCC[C@@H]2NCN[C@@H]3C1

bond,length (Å)
C1-C2,1.526
C2-C3,1.527
C3-C4,1.533
C4-C5,1.535
C5-S6,1.808
S6-C7,1.805
C7-C8,1.522
C8-C9,1.526
C9-N10,1.463
N10-C11,1.451
C11-N12,1.451
N12-C13,1.456
C13-C14,1.519
C14-C1,1.526
C9-C4,1.544
C13-C4,1.544
C1-H15,1.091
C1-H16,1.094
C2-H17,1.091
C2-H18,1.092
C3-H19,1.096
C3-H20,1.089
C5-H21,1.088
C5-H22,1.087
C7-H23,1.089
C7-H24,1.089
C8-H25,1.090
C8-H26,1.095
C9-H27,1.104
N10-H28,1.012
C11-H29,1.089
C11-H30,1.109
N12-H31,1.013
C13-H32,1.107
C14-H33,1.093
C14-H34,1.092

angle,value (degrees)
C2-C1-C14,111.5
C1-C2-C3,111.9
C2-C3-C4,112.6
C3-C4-C5,112.1
C3-C4-C9,110.6
C3-C4-C13,107.2
C5-C4-C9,109.7
C5-C4-C13,110.5
C9-C4-C13,106.5
C4-C5-S6,113.7
C5-S6-C7,97.5
S6-C7-C8,111.8
C7-C8-C9,113.3
C8-C9-N10,108.7

### CN1C[C@@H]2CCC[C@H]2C1

bond,length (Å)
C1-N2,1.444
N2-C3,1.487
C3-C4,1.518
C4-C5,1.518
C5-C6,1.559
C6-C7,1.560
C7-C8,1.517
C8-C9,1.511
C9-N2,1.472
C8-C4,1.520
C1-H10,1.102
C1-H11,1.089
C1-H12,1.090
C3-H13,1.093
C3-H14,1.094
C4-H15,1.097
C5-H16,1.089
C5-H17,1.092
C6-H18,1.089
C6-H19,1.089
C7-H20,1.088
C7-H21,1.092
C8-H22,1.096
C9-H23,1.090
C9-H24,1.102

angle,value (degrees)
C1-N2-C3,114.1
C1-N2-C9,113.5
C3-N2-C9,109.1
N2-C3-C4,103.8
C3-C4-C5,127.1
C3-C4-C8,102.6
C5-C4-C8,102.5
C4-C5-C6,102.2
C5-C6-C7,106.8
C6-C7-C8,102.4
C7-C8-C9,127.3
C7-C8-C4,102.1
C9-C8-C4,100.5
C8-C9-N2,101.3